Enthalpies of isomers of C7H8O, computed (isolated molecules, 298.15 K, machine-learned potential, ±0.18 kcal/mol):

{"isomer": "C#CC/C=C/[C@@H]1CO1", "relative_enthalpy_kcal_per_mol": 0.0}
{"isomer": "C#CC/C=C\\[C@@H]1CO1", "relative_enthalpy_kcal_per_mol": 2.0}